**Geometry (computed, gas phase, Å, at the energy minimum)**

CCC[C@@H](CN)c1ccc([N+](=O)[O-])cc1, C11H16N2O2

Rotational constants (GHz): 0.896, 0.315, 0.269

31
CCC[C@@H](CN)c1ccc([N+](=O)[O-])cc1
C 0.16 -0.27 3.87
C 0.12 0.35 2.48
C 1.25 -0.16 1.59
C 1.28 0.48 0.20
C 2.52 0.01 -0.57
N 2.71 0.59 -1.90
C 0.01 0.19 -0.57
C -0.83 1.23 -0.97
C -1.99 0.98 -1.69
C -2.30 -0.33 -2.00
N -3.53 -0.61 -2.76
O -4.23 0.34 -3.08
O -3.78 -1.78 -3.03
C -1.49 -1.39 -1.63
C -0.34 -1.12 -0.91
H -0.65 0.10 4.50
H 1.10 -0.05 4.37
H 0.05 -1.36 3.81
H 0.20 1.44 2.56
H -0.84 0.15 2.01
H 2.21 0.03 2.08
H 1.16 -1.25 1.49
H 1.35 1.56 0.33
H 2.49 -1.07 -0.68
H 3.40 0.24 0.03
H 1.91 0.39 -2.49
H 2.78 1.59 -1.84
H -0.57 2.25 -0.72
H -2.65 1.78 -2.00
H -1.77 -2.40 -1.90
H 0.30 -1.94 -0.61

CC(=O)Oc1cccc([N+](=O)[O-])n1, C7H6N2O4

Rotational constants (GHz): 1.811, 0.457, 0.384

19
CC(=O)Oc1cccc([N+](=O)[O-])n1
C -1.39 0.22 -3.45
C -0.59 0.60 -2.24
O 0.28 1.42 -2.19
O -0.99 -0.15 -1.17
C -0.31 0.02 0.02
C -0.22 1.27 0.63
C 0.42 1.33 1.86
C 0.94 0.17 2.43
C 0.77 -0.99 1.70
N 1.30 -2.26 2.25
O 1.85 -2.19 3.34
O 1.15 -3.28 1.60
N 0.17 -1.09 0.53
H -1.16 0.90 -4.26
H -1.12 -0.80 -3.73
H -2.45 0.23 -3.22
H -0.63 2.15 0.16
H 0.53 2.28 2.37
H 1.45 0.16 3.37

N#CC=C=CCCCl, C6H6ClN

Rotational constants (GHz): 2.860, 0.872, 0.769

14
N#CC=C=CCCCl
N -2.56 0.85 2.91
C -2.31 0.61 1.81
C -2.03 0.29 0.44
C -0.92 0.68 -0.14
C 0.19 1.03 -0.73
C 1.45 0.20 -0.72
C 1.30 -1.17 -0.09
Cl 0.30 -2.24 -1.11
H -2.77 -0.29 -0.10
H 0.22 1.98 -1.25
H 1.82 0.10 -1.74
H 2.22 0.75 -0.16
H 2.26 -1.66 0.01
H 0.82 -1.12 0.88